Reaction energies, computed (gas phase, 298.15 K, from a machine-learned potential, ±0.6 kcal/mol):

{"reaction": "c1nc2c(o1)CCCC2 + chlorine, ClCl = Clc1nc2c(o1)CCCC2 + hydrogen chloride, Cl", "type": "chlorination of the aromatic ring", "delta_h_kcal_per_mol": -26.2, "gibbs_energy_of_reaction_kcal_per_mol": -25.8, "log10_k": 18.9}
{"reaction": "c1nc2c(o1)CCCC2 + chlorine, ClCl = ClC1CCCc2ocnc21 + hydrogen chloride, Cl", "type": "chlorination of a saturated carbon", "delta_h_kcal_per_mol": -30.1, "gibbs_energy_of_reaction_kcal_per_mol": -29.6, "log10_k": 21.7}
{"reaction": "CP(C)c1ccsn1 + chlorine, ClCl = CP(C)c1cc(Cl)sn1 + hydrogen chloride, Cl", "type": "chlorination of the aromatic ring", "delta_h_kcal_per_mol": -25.0, "gibbs_energy_of_reaction_kcal_per_mol": -24.5, "log10_k": 17.9}
{"reaction": "CP(C)c1ccsn1 + chlorine, ClCl = CP(C)c1nscc1Cl + hydrogen chloride, Cl", "type": "chlorination of the aromatic ring", "delta_h_kcal_per_mol": -27.2, "gibbs_energy_of_reaction_kcal_per_mol": -26.6, "log10_k": 19.5}